**Electron affinities of radicals (calculated, gas phase, 298.15 K, from a machine-learned potential, ±0.5 kcal/mol)**

radical: anion, electron affinity (kcal/mol)
COC(=O)N[CH]C(C)=O: COC(=O)N[CH-]C(C)=O, 39.8
[CH2]C(=O)CNC(=O)OC: [CH2-]C(=O)CNC(=O)OC, 53.5
COC(=O)[N]CC(C)(C)C: COC(=O)[N-]CC(C)(C)C, 62.2
COC(=O)[N]CC(C)=O: COC(=O)[N-]CC(C)=O, 70.3